# Reaction enthalpies from bond strengths, calculated (gas phase, 298.15 K, bond dissociation enthalpies in kJ/mol, machine-learned potential, ±2 kJ/mol)

C=CCC1CCCC1 (allylcyclopentane) + Cl (hydrogen chloride) -> C=CCl (vinyl chloride) + CC1CCCC1 (methylcyclopentane): ΔH 30.7 kJ/mol
  broken: C-C in C=CCC1CCCC1 (allylcyclopentane) 419.6, Cl-H in Cl (hydrogen chloride) 431.1
  formed: C-Cl in C=CCl (vinyl chloride) 396.0, C-H in CC1CCCC1 (methylcyclopentane) 424.0

CC(=O)CC1CCCC1 ((2-oxopropyl)cyclopentane) + O (water) -> CC(=O)CC1CCCC1O + [H][H] (hydrogen): ΔH 67.4 kJ/mol
  broken: C-H in CC(=O)CC1CCCC1 ((2-oxopropyl)cyclopentane) 404.4, O-H in O (water) 496.4
  formed: C-O in CC(=O)CC1CCCC1O 398.0, H-H in [H][H] (hydrogen) 435.4

CC(C)(C)C1CCCC1 (tert-butylcyclopentane) + CCl (chloromethane) -> CC(C)(C)C (neopentane) + ClC1CCCC1 (chlorocyclopentane): ΔH -24.0 kJ/mol
  broken: C-C in CC(C)(C)C1CCCC1 (tert-butylcyclopentane) 341.5, C-Cl in CCl (chloromethane) 349.7
  formed: C-C in CC(C)(C)C (neopentane) 366.4, C-Cl in ClC1CCCC1 (chlorocyclopentane) 348.8